Bond lengths and angles (computed, isolated molecules, atoms numbered as in the SMILES, hydrogens last):

COC(=O)c1ccc(S)s1:

{"bond": "C1-O2", "length_angstrom": 1.432}
{"bond": "O2-C3", "length_angstrom": 1.342}
{"bond": "C3=O4", "length_angstrom": 1.205}
{"bond": "C3-C5", "length_angstrom": 1.470}
{"bond": "C5:C6", "length_angstrom": 1.371}
{"bond": "C6:C7", "length_angstrom": 1.414}
{"bond": "C7:C8", "length_angstrom": 1.373}
{"bond": "C8-S9", "length_angstrom": 1.755}
{"bond": "C8:S10", "length_angstrom": 1.717}
{"bond": "S10:C5", "length_angstrom": 1.716}
{"bond": "C1-H11", "length_angstrom": 1.083}
{"bond": "C1-H12", "length_angstrom": 1.087}
{"bond": "C1-H13", "length_angstrom": 1.087}
{"bond": "C6-H14", "length_angstrom": 1.079}
{"bond": "C7-H15", "length_angstrom": 1.079}
{"bond": "S9-H16", "length_angstrom": 1.339}

{"angle": "C1-O2-C3", "value_degrees": 114.4}
{"angle": "O2-C3-O4", "value_degrees": 124.1}
{"angle": "O2-C3-C5", "value_degrees": 111.6}
{"angle": "O4-C3-C5", "value_degrees": 124.2}
{"angle": "C3-C5-C6", "value_degrees": 125.1}
{"angle": "C3-C5-S10", "value_degrees": 123.1}
{"angle": "C6-C5-S10", "value_degrees": 111.9}
{"angle": "C5-C6-C7", "value_degrees": 112.4}
{"angle": "C6-C7-C8", "value_degrees": 112.4}
{"angle": "C7-C8-S9", "value_degrees": 126.4}
{"angle": "C7-C8-S10", "value_degrees": 111.8}
{"angle": "S9-C8-S10", "value_degrees": 121.7}
{"angle": "C8-S10-C5", "value_degrees": 91.5}

COC(=O)c1ccc(SC)s1:

{"bond": "C1-O2", "length_angstrom": 1.432}
{"bond": "O2-C3", "length_angstrom": 1.342}
{"bond": "C3=O4", "length_angstrom": 1.206}
{"bond": "C3-C5", "length_angstrom": 1.470}
{"bond": "C5:C6", "length_angstrom": 1.372}
{"bond": "C6:C7", "length_angstrom": 1.413}
{"bond": "C7:C8", "length_angstrom": 1.375}
{"bond": "C8-S9", "length_angstrom": 1.749}
{"bond": "S9-C10", "length_angstrom": 1.810}
{"bond": "C8:S11", "length_angstrom": 1.719}
{"bond": "S11:C5", "length_angstrom": 1.715}
{"bond": "C1-H12", "length_angstrom": 1.087}
{"bond": "C1-H13", "length_angstrom": 1.084}
{"bond": "C1-H14", "length_angstrom": 1.087}
{"bond": "C6-H15", "length_angstrom": 1.079}
{"bond": "C7-H16", "length_angstrom": 1.079}
{"bond": "C10-H17", "length_angstrom": 1.086}
{"bond": "C10-H18", "length_angstrom": 1.086}
{"bond": "C10-H19", "length_angstrom": 1.088}

{"angle": "C1-O2-C3", "value_degrees": 114.4}
{"angle": "O2-C3-O4", "value_degrees": 124.1}
{"angle": "O2-C3-C5", "value_degrees": 111.6}
{"angle": "O4-C3-C5", "value_degrees": 124.3}
{"angle": "C3-C5-C6", "value_degrees": 125.0}
{"angle": "C3-C5-S11", "value_degrees": 123.1}
{"angle": "C6-C5-S11", "value_degrees": 111.8}
{"angle": "C5-C6-C7", "value_degrees": 112.4}
{"angle": "C6-C7-C8", "value_degrees": 112.5}
{"angle": "C7-C8-S9", "value_degrees": 127.4}
{"angle": "C7-C8-S11", "value_degrees": 111.5}
{"angle": "S9-C8-S11", "value_degrees": 121.1}
{"angle": "C8-S9-C10", "value_degrees": 100.0}
{"angle": "C8-S11-C5", "value_degrees": 91.7}